Reaction energies (computed, gas phase, 298.15 K, from a machine-learned potential, ±3 kJ/mol)

reaction                                                                                               heat of reaction (kJ/mol)  ΔG (kJ/mol)
CC(C)c1cocc1CO + methane (C) → methanol (CO) + Cc1cocc1C(C)C                                           24                         15
CC(C)c1cocc1CO → CC(C)c1cocc1C=O + hydrogen ([H][H])                                                   56                         21
CC(C)c1cocc1CO + chlorine (ClCl) → CC(C)c1cocc1C(O)Cl + hydrogen chloride (Cl)                         -135                       -132
CC(C)c1cocc1CO + nitric acid (O[N+](=O)[O-]) → CC(C)c1c(CO)coc1[N+](=O)[O-] + water (O)                -106                       -98
CC(C)c1cocc1Cc1ccccc1 + chlorine (ClCl) → CC(C)c1c(Cc2ccccc2)coc1Cl + hydrogen chloride (Cl)           -113                       -111
CC(C)c1cocc1Cc1ccccc1 + methane (C) → toluene (Cc1ccccc1) + Cc1cocc1C(C)C                              18                         3
CC(C)c1cocc1Cc1ccccc1 + nitric acid (O[N+](=O)[O-]) → CC(C)c1cocc1Cc1cccc([N+](=O)[O-])c1 + water (O)  -128                       -121
CC(C)c1cocc1Cc1ccccc1 + nitric acid (O[N+](=O)[O-]) → CC(C)c1cocc1Cc1ccccc1[N+](=O)[O-] + water (O)    -119                       -110
CC(C)c1cocc1F + methane (C) → ethane (CC) + CCc1cocc1F                                                 17                         12
CC(C)c1cocc1F + nitric acid (O[N+](=O)[O-]) → CC(C)c1coc([N+](=O)[O-])c1F + water (O)                  -98                        -92
CC(C)c1cocc1F + chlorine (ClCl) → CC(CCl)c1cocc1F + hydrogen chloride (Cl)                             -119                       -117
CC(C)c1cocc1F + nitric acid (O[N+](=O)[O-]) → CC(C)c1c(F)coc1[N+](=O)[O-] + water (O)                  -105                       -99
CC(C)c1cocc1O + chlorine (ClCl) → CC(C)c1coc(Cl)c1O + hydrogen chloride (Cl)                           -117                       -115
CC(C)c1cocc1O + nitric acid (O[N+](=O)[O-]) → CC(C)c1c(O)coc1[N+](=O)[O-] + water (O)                  -109                       -103
CC(C)c1cocc1O + nitric acid (O[N+](=O)[O-]) → CC(C)c1coc([N+](=O)[O-])c1O + water (O)                  -141                       -133
CC(C)c1cocc1O + methane (C) → propane (CCC) + Cc1cocc1O                                                16                         7
CC(C)c1cocc1[N+](=O)[O-] + methane (C) → propane (CCC) + Cc1cocc1[N+](=O)[O-]                          16                         6
CC(C)c1cocc1[N+](=O)[O-] + chlorine (ClCl) → CC(C)c1c([N+](=O)[O-])coc1Cl + hydrogen chloride (Cl)     -104                       -102
CC(C)c1cocc1[N+](=O)[O-] + chlorine (ClCl) → CC(C)c1coc(Cl)c1[N+](=O)[O-] + hydrogen chloride (Cl)     -100                       -98
CC(C)c1cocc1[N+](=O)[O-] + 3 hydrogen ([H][H]) → CC(C)c1cocc1N + 2 water (O)                           -451                       -440
CCc1ccoc1 + nitric acid (O[N+](=O)[O-]) → CCc1coc([N+](=O)[O-])c1 + water (O)                          -109                       -103
CCc1ccoc1 + chlorine (ClCl) → ClCCc1ccoc1 + hydrogen chloride (Cl)                                     -120                       -119
CCc1ccoc1 + nitric acid (O[N+](=O)[O-]) → CCc1ccoc1[N+](=O)[O-] + water (O)                            -112                       -106
CCc1ccoc1 + methane (C) → ethane (CC) + Cc1ccoc1                                                       10                         7
CCc1cocc1C#N + chlorine (ClCl) → CCc1c(C#N)coc1Cl + hydrogen chloride (Cl)                             -110                       -109
CCc1cocc1C#N + nitric acid (O[N+](=O)[O-]) → CCc1c(C#N)coc1[N+](=O)[O-] + water (O)                    -99                        -93
CCc1cocc1C#N + chlorine (ClCl) → CCc1coc(Cl)c1C#N + hydrogen chloride (Cl)                             -108                       -106
CCc1cocc1C#N + methane (C) → ethane (CC) + Cc1cocc1C#N                                                 11                         7
CCc1cocc1C(=O)O + chlorine (ClCl) → CCc1coc(Cl)c1C(=O)O + hydrogen chloride (Cl)                       -104                       -101
CCc1cocc1C(=O)O + chlorine (ClCl) → O=C(O)c1cocc1CCCl + hydrogen chloride (Cl)                         -123                       -120
CCc1cocc1C(=O)O + nitric acid (O[N+](=O)[O-]) → CCc1coc([N+](=O)[O-])c1C(=O)O + water (O)              -85                        -77
CCc1cocc1C(=O)O + methane (C) → CCc1cocc1C + formic acid (O=CO)                                        45                         34